Bonds broken and formed (computed, isolated molecules, 298.15 K, bond dissociation enthalpies in kJ/mol, from a machine-learned potential, ±2 kJ/mol):

Nc1ccc2ccc(O)cc2n1 + [H][H] → Nc1ccc2ccccc2n1 + O; broken C-O in Nc1ccc2ccc(O)cc2n1 469.3, H-H in [H][H] 435.4; formed C-H in Nc1ccc2ccccc2n1 470.6, O-H in O 496.4; ΔH 904.7 - 967.0 = -62.3 kJ/mol